Computed bonds broken and formed (isolated molecules, 298.15 K, bond dissociation enthalpies in kJ/mol, from a machine-learned potential, ±2 kJ/mol)

C1CC2CCC2CCO1 + chloromethane (CCl) → methane (C) + ClC1CC2CCC2CCO1; broken H-C in C1CC2CCC2CCO1 401, C-Cl in chloromethane (CCl) 350; formed H-C in methane (C) 438, C-Cl in ClC1CC2CCC2CCO1 355; ΔH 751 - 793 = -42 kJ/mol